Isomers (computed, gas phase, 298.15 K)

C13H24N6O2Si (±0.3 kcal/mol):

| isomer | ΔH relative to the lowest isomer listed (kcal/mol) |
| --- | --- |
| CC(=O)N[C@]1(CC(=O)Nc2nnn[nH]2)CC[C@H]([Si](C)(C)C)C1 | 0.0 |
| CC(=O)N[C@]1(CC(=O)Nc2nnn[nH]2)CC[C@@H]([Si](C)(C)C)C1 | 0.2 |

C6H9NO3 (±0.5 kcal/mol):

| isomer | ΔH relative to the lowest isomer listed (kcal/mol) |
| --- | --- |
| CC(=O)O[C@H](CO)CC#N | 0.0 |
| C=C(C)CO/C=C/[N+](=O)[O-] | 94.9 |

C7H10O2 (±0.4 kcal/mol):

| isomer | ΔH relative to the lowest isomer listed (kcal/mol) |
| --- | --- |
| CC#C[C@H](O)C(=O)CC | 0.0 |
| C=C[C@H](C=O)/C=C/CO | 1.0 |

C9H7F3N4O (±0.7 kcal/mol):

| isomer | ΔH relative to the lowest isomer listed (kcal/mol) |
| --- | --- |
| O=C(Nc1cccn1C(F)(F)F)c1c[nH]cn1 | 0.0 |
| NNc1cccc2c(OC(F)(F)F)ncnc12 | 15.6 |
| CNc1cc(OC(F)(F)F)cc2nncnc12 | 28.6 |
| FC(F)(F)c1c[nH]c(COc2ccnnn2)c1 | 50.4 |

C7H13F2NO (±0.2 kcal/mol):

| isomer | ΔH relative to the lowest isomer listed (kcal/mol) |
| --- | --- |
| CC(C)(C)/C(CC(F)F)=N/O | 0.0 |
| CC(C)(C)/C(CC(F)F)=N\O | 4.5 |

C14H20OS (±0.3 kcal/mol):

| isomer | ΔH relative to the lowest isomer listed (kcal/mol) |
| --- | --- |
| CC[C@H]1C[C@]1(CC(=O)c1cccs1)C(C)C | 0.0 |
| CC[C@H]1C[C@@]1(CC(=O)c1cccs1)C(C)C | 0.6 |

C11H17N3O (±0.7 kcal/mol):

| isomer | ΔH relative to the lowest isomer listed (kcal/mol) |
| --- | --- |
| CN(C)c1cccc(NC(=O)CCN)c1 | 0.0 |
| CN(C)CC(=O)Nc1cccc(CN)c1 | 2.8 |

C9H13NO2S (±0.2 kcal/mol):

| isomer | ΔH relative to the lowest isomer listed (kcal/mol) |
| --- | --- |
| CC(=O)N[C@@H]1C=C[C@H]([S@](C)=O)C=C1 | 0.0 |
| CC(=O)N[C@@H]1C=C[C@@H]([S@](C)=O)C=C1 | 2.7 |